# Enthalpies of homolysis, calculated (gas phase, 298.15 K, ±2 kJ/mol)

## O=[N+]([O-])C1CC(Br)CO1

bond	radicals formed	enthalpy of homolysis (kJ/mol)
C-Br	O=[N+]([O-])C1C[CH]CO1 + bromine atom, [Br]	282
C-H	O=[N+]([O-])[C]1CC(Br)CO1 + hydrogen atom, [H]	387
C-H	O=[N+]([O-])C1[CH]C(Br)CO1 + hydrogen atom, [H]	404
C-H	O=[N+]([O-])C1C[C](Br)CO1 + hydrogen atom, [H]	408
C-H	O=[N+]([O-])C1CC(Br)[CH]O1 + hydrogen atom, [H]	392
C-N	O=[N+][O-] + BrC1C[CH]OC1	246

## CC(C)c1cc(Br)cc(C(C)(C)C)c1

bond	radicals formed	enthalpy of homolysis (kJ/mol)
C-C	methyl radical, [CH3] + C[CH]c1cc(Br)cc(C(C)(C)C)c1	322
C-C	isopropyl radical, C[CH]C + CC(C)(C)c1c[c]cc(Br)c1	422
C-Br	CC(C)c1c[c]cc(C(C)(C)C)c1 + bromine atom, [Br]	345
C-C	CC(C)c1c[c]cc(Br)c1 + tert-butyl radical, C[C](C)C	413
C-C	C[C](C)c1cc(Br)cc(C(C)C)c1 + methyl radical, [CH3]	318
C-H	[CH2]C(C)c1cc(Br)cc(C(C)(C)C)c1 + hydrogen atom, [H]	425
C-H	C[C](C)c1cc(Br)cc(C(C)(C)C)c1 + hydrogen atom, [H]	364
C-H	CC(C)c1[c]c(Br)cc(C(C)(C)C)c1 + hydrogen atom, [H]	475
C-H	CC(C)c1cc(Br)[c]c(C(C)(C)C)c1 + hydrogen atom, [H]	472
C-H	[CH2]C(C)(C)c1cc(Br)cc(C(C)C)c1 + hydrogen atom, [H]	428
C-H	CC(C)c1[c]c(C(C)(C)C)cc(Br)c1 + hydrogen atom, [H]	465

## COCC(=O)OP(=O)(O)O

bond	radicals formed	enthalpy of homolysis (kJ/mol)
C-O	methyl radical, [CH3] + [O]CC(=O)OP(=O)(O)O	359
C-O	methoxy radical, C[O] + [CH2]C(=O)OP(=O)(O)O	330
C-C	[CH2]OC + O=[C]OP(=O)(O)O	377
C-O	COC[C]=O + [O]P(=O)(O)O	419
O-P	COCC([O])=O + O=[P](O)O	465
O-P	COCC(=O)O[P](=O)O + hydroxyl radical, [OH]	516
C-H	[CH2]OCC(=O)OP(=O)(O)O + hydrogen atom, [H]	408
C-H	CO[CH]C(=O)OP(=O)(O)O + hydrogen atom, [H]	358
O-H	COCC(=O)OP([O])(=O)O + hydrogen atom, [H]	486

## CN(C)c1ccc(N(C)C)nc1

bond	radicals formed	enthalpy of homolysis (kJ/mol)
C-N	methyl radical, [CH3] + C[N]c1ccc(N(C)C)nc1	273
C-N	C[N]C + CN(C)c1cc[c]cn1	394
C-N	CN(C)c1cc[c]nc1 + C[N]C	397
C-N	C[N]c1ccc(N(C)C)cn1 + methyl radical, [CH3]	288
C-H	[CH2]N(C)c1ccc(N(C)C)nc1 + hydrogen atom, [H]	377
C-H	CN(C)c1[c]cc(N(C)C)nc1 + hydrogen atom, [H]	464
C-H	CN(C)c1c[c]c(N(C)C)nc1 + hydrogen atom, [H]	462
C-H	[CH2]N(C)c1ccc(N(C)C)cn1 + hydrogen atom, [H]	377
C-H	CN(C)c1[c]nc(N(C)C)cc1 + hydrogen atom, [H]	438

## O=C(CCC(=O)C(F)F)B(O)O

bond	radicals formed	enthalpy of homolysis (kJ/mol)
C-C	O=[C]B(O)O + [CH2]CC(=O)C(F)F	330
C-C	[CH2]C(=O)B(O)O + [CH2]C(=O)C(F)F	312
C-C	[CH2]CC(=O)B(O)O + O=[C]C(F)F	361
C-C	O=[C]CCC(=O)B(O)O + F[CH]F	338
C-F	O=C([CH]F)CCC(=O)B(O)O + fluorine atom, [F]	443
C-B	O=[C]CCC(=O)C(F)F + O[B]O	382
B-O	O=C([B]O)CCC(=O)C(F)F + hydroxyl radical, [OH]	617
C-H	O=C([CH]CC(=O)C(F)F)B(O)O + hydrogen atom, [H]	379
C-H	O=C(C[CH]C(=O)C(F)F)B(O)O + hydrogen atom, [H]	377
C-H	O=C(CCC(=O)[C](F)F)B(O)O + hydrogen atom, [H]	395
O-H	[O]B(O)C(=O)CCC(=O)C(F)F + hydrogen atom, [H]	450

## CC#CC(C)=O

bond	radicals formed	enthalpy of homolysis (kJ/mol)
C-C	methyl radical, [CH3] + [C]#CC(C)=O	527
C-C	[C]#CC + acetyl radical, C[C]=O	484
C-C	CC#C[C]=O + methyl radical, [CH3]	350
C-H	[CH2]C#CC(C)=O + hydrogen atom, [H]	378
C-H	[CH2]C(=O)C#CC + hydrogen atom, [H]	402

## NCCC#CCCl

bond	radicals formed	enthalpy of homolysis (kJ/mol)
C-N	amino radical, [NH2] + [CH2]CC#CCCl	366
C-C	[CH2]N + [CH2]C#CCCl	302
C-C	[CH2]CN + [C]#CCCl	531
C-C	[C]#CCCN + [CH2]Cl	502
C-Cl	[CH2]C#CCCN + chlorine atom, [Cl]	294
N-H	[NH]CCC#CCCl + hydrogen atom, [H]	420
C-H	N[CH]CC#CCCl + hydrogen atom, [H]	387
C-H	NC[CH]C#CCCl + hydrogen atom, [H]	373
C-H	NCCC#C[CH]Cl + hydrogen atom, [H]	364